Computed enthalpies of homolysis (gas phase, 298.15 K, some bonds left out, machine-learned potential, ±0.5 kcal/mol):

NC(=O)c1coc(S)c1

| bond | radicals formed | enthalpy of homolysis (kcal/mol) |
| --- | --- | --- |
| C-N | [NH2] + O=[C]c1coc(S)c1 | 98.2 |
| C-C | N[C]=O + Sc1c[c]co1 | 107.4 |
| N-H | [NH]C(=O)c1coc(S)c1 + [H] | 110.4 |
| C-H | NC(=O)c1[c]oc(S)c1 + [H] | 121.2 |
| S-H | NC(=O)c1coc([S])c1 + [H] | 73.6 |
| C-H | NC(=O)c1[c]c(S)oc1 + [H] | 119.7 |

CC(=O)Oc1cscc1C#N

| bond | radicals formed | enthalpy of homolysis (kcal/mol) |
| --- | --- | --- |
| C-C | [CH3] + N#Cc1cscc1O[C]=O | 96.3 |
| C-O | C[C]=O + N#Cc1cscc1[O] | 74.6 |
| C-O | CC([O])=O + N#Cc1[c]csc1 | 102.1 |
| C-C | CC(=O)Oc1[c]csc1 + [C]#N | 136.7 |
| C-H | [CH2]C(=O)Oc1cscc1C#N + [H] | 98.2 |
| C-H | CC(=O)Oc1[c]scc1C#N + [H] | 118.3 |
| C-H | CC(=O)Oc1cs[c]c1C#N + [H] | 119.5 |

CC(=O)NCC(=O)Nc1ccccc1

| bond | radicals formed | enthalpy of homolysis (kcal/mol) |
| --- | --- | --- |
| C-C | [CH3] + O=[C]NCC(=O)Nc1ccccc1 | 91.2 |
| C-N | C[C]=O + [NH]CC(=O)Nc1ccccc1 | 96.3 |
| C-N | CC([NH])=O + [CH2]C(=O)Nc1ccccc1 | 94.5 |
| C-C | [CH2]NC(C)=O + O=[C]Nc1ccccc1 | 83.8 |
| C-N | CC(=O)NC[C]=O + [NH]c1ccccc1 | 87.5 |
| C-N | CC(=O)NCC([NH])=O + [c]1ccccc1 | 112.7 |
| C-H | [CH2]C(=O)NCC(=O)Nc1ccccc1 + [H] | 98.5 |
| N-H | CC(=O)[N]CC(=O)Nc1ccccc1 + [H] | 108.7 |
| C-H | CC(=O)N[CH]C(=O)Nc1ccccc1 + [H] | 85.4 |
| N-H | CC(=O)NCC(=O)[N]c1ccccc1 + [H] | 98.4 |
| C-H | CC(=O)NCC(=O)Nc1[c]cccc1 + [H] | 113.6 |
| C-H | CC(=O)NCC(=O)Nc1c[c]ccc1 + [H] | 112.4 |
| C-H | CC(=O)NCC(=O)Nc1cc[c]cc1 + [H] | 113.3 |

CC(C)c1ccnc([N+](=O)[O-])n1

| bond | radicals formed | enthalpy of homolysis (kcal/mol) |
| --- | --- | --- |
| C-C | [CH3] + C[CH]c1ccnc([N+](=O)[O-])n1 | 76.9 |
| C-C | C[CH]C + O=[N+]([O-])c1n[c]ccn1 | 100.9 |
| C-H | [CH2]C(C)c1ccnc([N+](=O)[O-])n1 + [H] | 101.9 |
| C-H | C[C](C)c1ccnc([N+](=O)[O-])n1 + [H] | 85.2 |
| C-H | CC(C)c1[c]cnc([N+](=O)[O-])n1 + [H] | 114.7 |
| C-H | CC(C)c1c[c]nc([N+](=O)[O-])n1 + [H] | 108.3 |
| C-N | CC(C)c1ccn[c]n1 + O=[N+][O-] | 64.0 |

CC(C)(C)CC=CC(=O)CCc1ccccc1

| bond | radicals formed | enthalpy of homolysis (kcal/mol) |
| --- | --- | --- |
| C-C | [CH3] + C[C](C)CC=CC(=O)CCc1ccccc1 | 88.9 |
| C-C | C[C](C)C + [CH2]C=CC(=O)CCc1ccccc1 | 71.5 |
| C-C | [CH2]C(C)(C)C + [CH]=CC(=O)CCc1ccccc1 | 103.8 |
| C-C | [CH]=CCC(C)(C)C + O=[C]CCc1ccccc1 | 98.5 |
| C-C | CC(C)(C)CC=C[C]=O + [CH2]Cc1ccccc1 | 85.5 |
| C-C | [CH2]C(=O)C=CCC(C)(C)C + [CH2]c1ccccc1 | 73.4 |
| C-C | [CH2]CC(=O)C=CCC(C)(C)C + [c]1ccccc1 | 104.4 |
| C-H | [CH2]C(C)(C)CC=CC(=O)CCc1ccccc1 + [H] | 102.0 |
| C-H | CC(C)(C)[CH]C=CC(=O)CCc1ccccc1 + [H] | 84.5 |
| C-H | CC(C)(C)C[C]=CC(=O)CCc1ccccc1 + [H] | 106.2 |
| C-H | CC(C)(C)CC=[C]C(=O)CCc1ccccc1 + [H] | 109.4 |
| C-H | CC(C)(C)CC=CC(=O)[CH]Cc1ccccc1 + [H] | 92.5 |
| C-H | CC(C)(C)CC=CC(=O)C[CH]c1ccccc1 + [H] | 89.6 |
| C-H | CC(C)(C)CC=CC(=O)CCc1[c]cccc1 + [H] | 113.3 |
| C-H | CC(C)(C)CC=CC(=O)CCc1c[c]ccc1 + [H] | 112.6 |
| C-H | CC(C)(C)CC=CC(=O)CCc1cc[c]cc1 + [H] | 112.9 |

CC(=O)Oc1cccc(CCl)c1

| bond | radicals formed | enthalpy of homolysis (kcal/mol) |
| --- | --- | --- |
| C-C | [CH3] + O=[C]Oc1cccc(CCl)c1 | 93.5 |
| C-O | C[C]=O + [O]c1cccc(CCl)c1 | 76.5 |
| C-O | CC([O])=O + ClCc1c[c]ccc1 | 100.1 |
| C-C | CC(=O)Oc1c[c]ccc1 + [CH2]Cl | 100.9 |
| C-Cl | [CH2]c1cccc(OC(C)=O)c1 + [Cl] | 71.6 |
| C-H | [CH2]C(=O)Oc1cccc(CCl)c1 + [H] | 98.5 |
| C-H | CC(=O)Oc1[c]ccc(CCl)c1 + [H] | 114.1 |
| C-H | CC(=O)Oc1c[c]cc(CCl)c1 + [H] | 113.2 |
| C-H | CC(=O)Oc1cc[c]c(CCl)c1 + [H] | 113.8 |
| C-H | CC(=O)Oc1cccc([CH]Cl)c1 + [H] | 86.4 |
| C-H | CC(=O)Oc1[c]c(CCl)ccc1 + [H] | 114.0 |

FC(F)(F)C1CCN(c2ccccc2)C1

| bond | radicals formed | enthalpy of homolysis (kcal/mol) |
| --- | --- | --- |
| C-F | [F] + F[C](F)C1CCN(c2ccccc2)C1 | 127.6 |
| C-C | F[C](F)F + [CH]1CCN(c2ccccc2)C1 | 98.6 |
| C-N | FC(F)(F)C1CC[N]C1 + [c]1ccccc1 | 95.5 |
| C-H | FC(F)(F)[C]1CCN(c2ccccc2)C1 + [H] | 98.9 |
| C-H | FC(F)(F)C1[CH]CN(c2ccccc2)C1 + [H] | 99.0 |
| C-H | FC(F)(F)C1C[CH]N(c2ccccc2)C1 + [H] | 89.7 |
| C-H | FC(F)(F)C1CCN(c2[c]cccc2)C1 + [H] | 112.6 |
| C-H | FC(F)(F)C1CCN(c2c[c]ccc2)C1 + [H] | 112.3 |
| C-H | FC(F)(F)C1CCN(c2cc[c]cc2)C1 + [H] | 113.8 |
| C-H | FC(F)(F)C1[CH]N(c2ccccc2)CC1 + [H] | 88.5 |

CC(=O)NC1CCCCC1F

| bond | radicals formed | enthalpy of homolysis (kcal/mol) |
| --- | --- | --- |
| C-C | [CH3] + O=[C]NC1CCCCC1F | 88.6 |
| C-N | C[C]=O + [NH]C1CCCCC1F | 97.3 |
| C-N | CC([NH])=O + FC1[CH]CCCC1 | 97.9 |
| C-F | CC(=O)NC1[CH]CCCC1 + [F] | 116.1 |
| C-H | [CH2]C(=O)NC1CCCCC1F + [H] | 98.4 |
| N-H | CC(=O)[N]C1CCCCC1F + [H] | 108.0 |
| C-H | CC(=O)N[C]1CCCCC1F + [H] | 95.7 |
| C-H | CC(=O)NC1[CH]CCCC1F + [H] | 100.2 |
| C-H | CC(=O)NC1C[CH]CCC1F + [H] | 99.3 |
| C-H | CC(=O)NC1CC[CH]CC1F + [H] | 99.6 |
| C-H | CC(=O)NC1CCC[CH]C1F + [H] | 100.4 |
| C-H | CC(=O)NC1CCCC[C]1F + [H] | 100.1 |